## Calculated acidities (isolated molecules, 298.15 K, machine-learned potential, ±2 kJ/mol)

### CCCS(=O)(=O)NCC(=O)OC

ion formed: atom, deprotonation enthalpy (kJ/mol)
- CCCS(=O)(=O)[N-]CC(=O)OC: N, 1436
- CCCS(=O)(=O)N[CH-]C(=O)OC: C, 1464
- CC[CH-]S(=O)(=O)NCC(=O)OC: C, 1532

### CCCS(=O)(=O)NCC(C)(C)C

- CCCS(=O)(=O)[N-]CC(C)(C)C: N, 1443
- CC[CH-]S(=O)(=O)NCC(C)(C)C: C, 1545